# Calculated isomers (gas phase, 298.15 K)

## C7H10O5 (±0.01 eV)

isomer: ΔH relative to the lowest isomer listed (eV)
COC(=O)CO/C=C\OC(C)=O: 0.000
COC(=O)CO/C=C/OC(C)=O: 0.054

## C8H13Cl (±0.008 eV)

Cl[C@@H]1CC[C@H](C2CC2)C1: 0.007
Cl[C@@H]1CC[C@@H](C2CC2)C1: 0.000

## C11H10F3N5O3 (±0.04 eV)

C#CN(NCO)c1onc([C@@H](C)c2ncno2)c1C(F)(F)F: 3.972
CC(=O)Nc1c(N)ccc(C(F)(F)F)c1[C@@H](O)c1nnon1: 0.000

## C10H12F3NO (±0.03 eV)

N[C@@H](CCO)c1ccc(C(F)(F)F)cc1: 0.000
CN(C)c1oc(C(F)(F)F)cc1C1CC1: 1.936

## C8H6O (±0.008 eV)

C#C/C=C/[C@@H](C#C)C=O: 0.000
C#C/C=C\[C@@H](C#C)C=O: 0.016

## C15H14ClNO2S (±0.04 eV)

COc1c(Cl)ncc(CC(=O)c2ccccc2)c1SC: 1.500
O=C(O)c1cnc(Cl)c(C[C@@H]2CCc3sccc3C2)c1: 0.000

## C15H22N2O (±0.012 eV)

C=C[C@@]1(NC)OCC[C@H](Cc2ccncc2)[C@@H]1C: 0.045
C=C[C@@]1(NC)OCC[C@H](Cc2ccncc2)[C@H]1C: 0.000
C=C[C@@]1(NC)OCC[C@@H](Cc2ccncc2)[C@H]1C: 0.008
C=C[C@@]1(NC)OCC[C@@H](Cc2ccncc2)[C@@H]1C: 0.013

## C13H16FNO (±0.011 eV)

C=C[C@@H](CN)OC/C=C/c1ccc(F)cc1: 0.000
C=C[C@@H](CN)OC/C=C\c1ccc(F)cc1: 0.066